Computed electron affinities of radicals (gas phase, 298.15 K, machine-learned potential, ±0.6 kcal/mol)

radical,anion,electron affinity (kcal/mol)
COC(=O)C=Cc1ccc([NH])cc1,COC(=O)C=Cc1ccc([NH-])cc1,54.4